Reaction enthalpies from bond strengths, computed (gas phase, 298.15 K, bond dissociation enthalpies in kcal/mol, ±0.5 kcal/mol):

OCNc1cccc(Cl)c1 + hydrogen fluoride (F) -> FCNc1cccc(Cl)c1 + water (O)
Broken: C-O in OCNc1cccc(Cl)c1 89.9, F-H in hydrogen fluoride (F) 136.3
Formed: C-F in FCNc1cccc(Cl)c1 109.1, O-H in water (O) 118.6
ΔH = 226.2 - 227.7 = -1.5 kcal/mol

OCc1cccc(NCBr)c1 + chloromethane (CCl) -> CNCBr + OCc1cccc(Cl)c1
Broken: N-C in OCc1cccc(NCBr)c1 103.8, C-Cl in chloromethane (CCl) 83.6
Formed: N-C in CNCBr 87.0, C-Cl in OCc1cccc(Cl)c1 96.8
ΔH = 187.4 - 183.8 = 3.6 kcal/mol